Bond dissociation enthalpies, computed (isolated molecules, 298.15 K, some bonds left out, ±1.8 kJ/mol)

**Oc1cnncc1F**

{"bond": "C-O", "radicals_formed": "hydroxyl radical ([OH]) + Fc1[c]cnnc1", "bond_dissociation_enthalpy_kj_per_mol": 469}
{"bond": "C-F", "radicals_formed": "Oc1[c]cnnc1 + fluorine atom ([F])", "bond_dissociation_enthalpy_kj_per_mol": 514}
{"bond": "O-H", "radicals_formed": "[O]c1cnncc1F + hydrogen atom ([H])", "bond_dissociation_enthalpy_kj_per_mol": 394}
{"bond": "C-H", "radicals_formed": "Oc1[c]nncc1F + hydrogen atom ([H])", "bond_dissociation_enthalpy_kj_per_mol": 459}
{"bond": "C-H", "radicals_formed": "Oc1cnn[c]c1F + hydrogen atom ([H])", "bond_dissociation_enthalpy_kj_per_mol": 458}

**Oc1cnncn1**

{"bond": "C-O", "radicals_formed": "hydroxyl radical ([OH]) + [c]1cnncn1", "bond_dissociation_enthalpy_kj_per_mol": 479}
{"bond": "O-H", "radicals_formed": "[O]c1cnncn1 + hydrogen atom ([H])", "bond_dissociation_enthalpy_kj_per_mol": 411}
{"bond": "C-H", "radicals_formed": "Oc1[c]nncn1 + hydrogen atom ([H])", "bond_dissociation_enthalpy_kj_per_mol": 457}
{"bond": "C-H", "radicals_formed": "Oc1cnn[c]n1 + hydrogen atom ([H])", "bond_dissociation_enthalpy_kj_per_mol": 462}

**Oc1cnnn1C(F)F**

{"bond": "C-O", "radicals_formed": "hydroxyl radical ([OH]) + FC(F)n1[c]cnn1", "bond_dissociation_enthalpy_kj_per_mol": 486}
{"bond": "C-N", "radicals_formed": "OC1=CN=N[N]1 + F[CH]F", "bond_dissociation_enthalpy_kj_per_mol": 348}
{"bond": "C-F", "radicals_formed": "Oc1cnnn1[CH]F + fluorine atom ([F])", "bond_dissociation_enthalpy_kj_per_mol": 495}
{"bond": "O-H", "radicals_formed": "[O]c1cnnn1C(F)F + hydrogen atom ([H])", "bond_dissociation_enthalpy_kj_per_mol": 333}
{"bond": "C-H", "radicals_formed": "Oc1[c]nnn1C(F)F + hydrogen atom ([H])", "bond_dissociation_enthalpy_kj_per_mol": 504}
{"bond": "C-H", "radicals_formed": "Oc1cnnn1[C](F)F + hydrogen atom ([H])", "bond_dissociation_enthalpy_kj_per_mol": 444}

**Oc1cnnnc1**

{"bond": "C-O", "radicals_formed": "hydroxyl radical ([OH]) + [c]1cnnnc1", "bond_dissociation_enthalpy_kj_per_mol": 461}
{"bond": "O-H", "radicals_formed": "[O]c1cnnnc1 + hydrogen atom ([H])", "bond_dissociation_enthalpy_kj_per_mol": 394}
{"bond": "C-H", "radicals_formed": "Oc1[c]nnnc1 + hydrogen atom ([H])", "bond_dissociation_enthalpy_kj_per_mol": 442}

**Oc1cnno1**

{"bond": "O-H", "radicals_formed": "[O]c1cnno1 + hydrogen atom ([H])", "bond_dissociation_enthalpy_kj_per_mol": 342}
{"bond": "C-H", "radicals_formed": "Oc1[c]nno1 + hydrogen atom ([H])", "bond_dissociation_enthalpy_kj_per_mol": 515}

**Oc1cnns1**

{"bond": "C-O", "radicals_formed": "hydroxyl radical ([OH]) + [c]1cnns1", "bond_dissociation_enthalpy_kj_per_mol": 463}
{"bond": "O-H", "radicals_formed": "[O]c1cnns1 + hydrogen atom ([H])", "bond_dissociation_enthalpy_kj_per_mol": 337}
{"bond": "C-H", "radicals_formed": "Oc1[c]nns1 + hydrogen atom ([H])", "bond_dissociation_enthalpy_kj_per_mol": 488}